## Calculated electron affinities of radicals (isolated molecules, 298.15 K, ±0.5 kcal/mol)

| radical | anion | electron affinity (kcal/mol) |
| --- | --- | --- |
| [O]Cc1cccc(C=O)n1 | O=Cc1cccc(C[O-])n1 | 57.2 |